**Conformers of C#C[C@@H]1N[C@@](C)(OC(F)(F)F)N(C)[C@H]1Cl (calculated, gas phase, atoms numbered as in the SMILES, hydrogens last, ±0.4 kJ/mol)**

| conformer | shape | energy above the lowest (kJ/mol) |
| --- | --- | --- |
| 1 | N4-C5-O7-C8 -78°; C5-O7-C8-F9 39° | 0.00 |
| 2 | N4-C5-O7-C8 147°; C5-O7-C8-F9 162° | 7.96 |
| 3 | N4-C5-O7-C8 -172°; C5-O7-C8-F9 -160° | 10.82 |
| 4 | N4-C5-O7-C8 32°; C5-O7-C8-F9 40° | 14.63 |